Electron affinities of radicals, computed (isolated molecules, 298.15 K, ±0.018 eV)

radical	anion	electron affinity (eV)
[CH2]S(=O)C=CBr	[CH2-]S(=O)C=CBr	2.206
N#C[CH]C=CBr	N#C[CH-]C=CBr	2.037
[NH]C(=O)C=CBr	[NH-]C(=O)C=CBr	3.250